Bond lengths and angles (calculated, gas phase, atoms numbered as in the SMILES, hydrogens last)

CC(C)(C)c1nocc1Oc1ccccc1:

| bond | length (Å) |
| --- | --- |
| C1-C2 | 1.532 |
| C2-C3 | 1.532 |
| C2-C4 | 1.526 |
| C2-C5 | 1.506 |
| C5:N6 | 1.309 |
| N6:O7 | 1.397 |
| O7:C8 | 1.339 |
| C8:C9 | 1.353 |
| C9-O10 | 1.365 |
| O10-C11 | 1.381 |
| C11:C12 | 1.391 |
| C12:C13 | 1.387 |
| C13:C14 | 1.393 |
| C14:C15 | 1.388 |
| C15:C16 | 1.393 |
| C9:C5 | 1.430 |
| C16:C11 | 1.388 |

| angle | value (degrees) |
| --- | --- |
| C1-C2-C3 | 109.6 |
| C1-C2-C4 | 109.7 |
| C1-C2-C5 | 108.5 |
| C3-C2-C4 | 109.4 |
| C3-C2-C5 | 109.3 |
| C4-C2-C5 | 110.3 |
| C2-C5-N6 | 121.6 |
| C2-C5-C9 | 128.4 |
| N6-C5-C9 | 110.0 |
| C5-N6-O7 | 106.7 |
| N6-O7-C8 | 108.8 |
| O7-C8-C9 | 109.6 |
| C8-C9-O10 | 128.0 |
| C8-C9-C5 | 104.9 |

CC(C)(C)c1nsc(Cl)c1O[C@](N)(c1cnno1)C(F)F:

| bond | length (Å) |
| --- | --- |
| C1-C2 | 1.532 |
| C2-C3 | 1.527 |
| C2-C4 | 1.533 |
| C2-C5 | 1.516 |
| C5:N6 | 1.316 |
| N6:S7 | 1.640 |
| S7:C8 | 1.707 |
| C8-Cl9 | 1.711 |
| C8:C10 | 1.374 |
| C10-O11 | 1.360 |
| O11-C12 | 1.431 |
| C12-N13 | 1.419 |
| C12-C14 | 1.502 |
| C14:C15 | 1.354 |
| C15:N16 | 1.376 |
| N16:N17 | 1.253 |
| N17:O18 | 1.435 |
| C12-C19 | 1.540 |
| C19-F20 | 1.355 |
| C19-F21 | 1.343 |
| C10:C5 | 1.442 |
| O18:C14 | 1.327 |

| angle | value (degrees) |
| --- | --- |
| C1-C2-C3 | 108.9 |
| C1-C2-C4 | 110.3 |
| C1-C2-C5 | 109.2 |
| C3-C2-C4 | 108.8 |
| C3-C2-C5 | 109.6 |
| C4-C2-C5 | 110.0 |
| C2-C5-N6 | 119.7 |
| C2-C5-C10 | 125.6 |
| N6-C5-C10 | 114.7 |
| C5-N6-S7 | 111.2 |
| N6-S7-C8 | 94.6 |
| S7-C8-Cl9 | 119.8 |
| S7-C8-C10 | 109.5 |
| Cl9-C8-C10 | 130.7 |

CC(C)(C)c1nsc(/N=N/[C@H]2CN[C@H]3SCCC[C@H]32)n1:

| bond | length (Å) |
| --- | --- |
| C1-C2 | 1.531 |
| C2-C3 | 1.524 |
| C2-C4 | 1.531 |
| C2-C5 | 1.507 |
| C5:N6 | 1.316 |
| N6:S7 | 1.650 |
| S7:C8 | 1.721 |
| C8-N9 | 1.413 |
| N9=N10 | 1.249 |
| N10-C11 | 1.450 |
| C11-C12 | 1.548 |
| C12-N13 | 1.470 |
| N13-C14 | 1.468 |
| C14-S15 | 1.795 |
| S15-C16 | 1.808 |
| C16-C17 | 1.518 |
| C17-C18 | 1.523 |
| C18-C19 | 1.528 |
| C8:N20 | 1.300 |
| N20:C5 | 1.374 |
| C19-C11 | 1.532 |
| C19-C14 | 1.538 |

| angle | value (degrees) |
| --- | --- |
| C1-C2-C3 | 110.0 |
| C1-C2-C4 | 109.4 |
| C1-C2-C5 | 108.3 |
| C3-C2-C4 | 110.0 |
| C3-C2-C5 | 110.6 |
| C4-C2-C5 | 108.4 |
| C2-C5-N6 | 122.3 |
| C2-C5-N20 | 119.2 |
| N6-C5-N20 | 118.5 |
| C5-N6-S7 | 108.8 |
| N6-S7-C8 | 91.4 |
| S7-C8-N9 | 125.2 |
| S7-C8-N20 | 112.9 |
| N9-C8-N20 | 121.9 |

CC(C)(C)c1nsc(Nc2ccccn2)n1:

| bond | length (Å) |
| --- | --- |
| C1-C2 | 1.531 |
| C2-C3 | 1.524 |
| C2-C4 | 1.531 |
| C2-C5 | 1.509 |
| C5:N6 | 1.310 |
| N6:S7 | 1.659 |
| S7:C8 | 1.723 |
| C8-N9 | 1.368 |
| N9-C10 | 1.378 |
| C10:C11 | 1.402 |
| C11:C12 | 1.379 |
| C12:C13 | 1.397 |
| C13:C14 | 1.382 |
| C14:N15 | 1.340 |
| C8:N16 | 1.308 |
| N16:C5 | 1.373 |
| N15:C10 | 1.326 |

| angle | value (degrees) |
| --- | --- |
| C1-C2-C3 | 109.9 |
| C1-C2-C4 | 109.4 |
| C1-C2-C5 | 108.4 |
| C3-C2-C4 | 109.9 |
| C3-C2-C5 | 110.5 |
| C4-C2-C5 | 108.6 |
| C2-C5-N6 | 122.3 |
| C2-C5-N16 | 118.8 |
| N6-C5-N16 | 118.9 |
| C5-N6-S7 | 108.8 |
| N6-S7-C8 | 91.3 |
| S7-C8-N9 | 126.8 |
| S7-C8-N16 | 112.7 |
| N9-C8-N16 | 120.5 |

CC(C)(C)c1nsc2c(Br)cc(Cl)cc12:

| bond | length (Å) |
| --- | --- |
| C1-C2 | 1.526 |
| C2-C3 | 1.533 |
| C2-C4 | 1.533 |
| C2-C5 | 1.516 |
| C5:N6 | 1.309 |
| N6:S7 | 1.658 |
| S7:C8 | 1.715 |
| C8:C9 | 1.396 |
| C9-Br10 | 1.880 |
| C9:C11 | 1.376 |
| C11:C12 | 1.405 |
| C12-Cl13 | 1.730 |
| C12:C14 | 1.378 |
| C14:C15 | 1.406 |
| C15:C5 | 1.452 |
| C15:C8 | 1.405 |

| angle | value (degrees) |
| --- | --- |
| C1-C2-C3 | 108.6 |
| C1-C2-C4 | 108.6 |
| C1-C2-C5 | 110.0 |
| C3-C2-C4 | 110.4 |
| C3-C2-C5 | 109.7 |
| C4-C2-C5 | 109.6 |
| C2-C5-N6 | 119.5 |
| C2-C5-C15 | 126.1 |
| N6-C5-C15 | 114.4 |
| C5-N6-S7 | 112.6 |
| N6-S7-C8 | 94.0 |
| S7-C8-C9 | 129.6 |
| S7-C8-C15 | 109.4 |
| C9-C8-C15 | 121.0 |

CC(C)(C)c1ocnc1C(F)(F)S(C)(=O)=O:

| bond | length (Å) |
| --- | --- |
| C1-C2 | 1.531 |
| C2-C3 | 1.533 |
| C2-C4 | 1.532 |
| C2-C5 | 1.507 |
| C5:O6 | 1.371 |
| O6:C7 | 1.345 |
| C7:N8 | 1.286 |
| N8:C9 | 1.391 |
| C9-C10 | 1.484 |
| C10-F11 | 1.344 |
| C10-F12 | 1.349 |
| C10-S13 | 1.858 |
| S13-C14 | 1.760 |
| S13=O15 | 1.431 |
| S13=O16 | 1.428 |
| C9:C5 | 1.363 |

| angle | value (degrees) |
| --- | --- |
| C1-C2-C3 | 108.5 |
| C1-C2-C4 | 108.4 |
| C1-C2-C5 | 109.4 |
| C3-C2-C4 | 110.5 |
| C3-C2-C5 | 109.8 |
| C4-C2-C5 | 110.0 |
| C2-C5-O6 | 116.6 |
| C2-C5-C9 | 137.7 |
| O6-C5-C9 | 105.6 |
| C5-O6-C7 | 105.9 |
| O6-C7-N8 | 114.6 |
| C7-N8-C9 | 103.7 |
| N8-C9-C10 | 117.7 |
| N8-C9-C5 | 110.2 |